**Bond dissociation enthalpy by substituent, computed (isolated molecules, 298.15 K, from a machine-learned potential, ±3 kJ/mol)**

| substituent | molecule | product | bond dissociation enthalpy (kJ/mol) |
| --- | --- | --- | --- |
| dimethylamino | CCc1cccc(C(=O)NCN(C)C)c1 | CCc1cccc(C([NH])=O)c1 + [CH2]N(C)C | 372.1 |
| methoxycarbonyl | CCc1cccc(C(=O)NCC(=O)OC)c1 | CCc1cccc(C([NH])=O)c1 + [CH2]C(=O)OC | 381.1 |
| cyclopropyl | CCc1cccc(C(=O)NCC2CC2)c1 | CCc1cccc(C([NH])=O)c1 + [CH2]C1CC1 | 384.7 |
| bromo | CCc1cccc(C(=O)NCBr)c1 | CCc1cccc(C([NH])=O)c1 + [CH2]Br | 394.5 |
| aminomethyl | CCc1cccc(C(=O)NCCN)c1 | CCc1cccc(C([NH])=O)c1 + [CH2]CN | 403.5 |